**Computed tautomers (isolated molecules, 298.15 K, machine-learned potential, ±0.4 kcal/mol)**

tautomer A: tautomer B; ΔH (A to B) (kcal/mol); ΔG (A to B) (kcal/mol); B at equilibrium (%)
CC(=O)Nc1cccc(CO)c1: C=C(O)Nc1cccc(CO)c1; 24.3; 24.9; <1
CC(=O)Nc1cccc(CO)c1: CC(O)=Nc1cccc(CO)c1; 10.6; 11.3; <1
C=C(C(N)=O)C1CC1: C=C(C(=N)O)C1CC1; 10.7; 11.0; <1
NC(=O)C1CCCSC1: NC(O)=C1CCCSC1; 23.7; 24.2; <1
NC(=O)C1CCCSC1: N=C(O)C1CCCSC1; 11.7; 12.4; <1